Geometry and vibrations (calculated, gas phase, Å, at the energy minimum):

COc1ccc(N(S)C(=O)O)cc1, C8H9NO3S

22
COc1ccc(N(S)C(=O)O)cc1
H -3.0244 1.3679 -2.2051
C -1.6076 0.9158 0.0156
O -2.7864 1.5695 -0.1536
S 2.9427 -0.6010 2.1121
H 1.2912 -0.0320 -1.4548
C -0.2348 -0.3355 1.5474
C -0.6358 0.7787 -0.9711
C -3.0263 2.1341 -1.4281
O 3.4777 -2.7940 0.4236
H -4.0083 2.5914 -1.3731
C 0.5402 0.0873 -0.6874
H 3.5840 -3.5475 -0.1673
H -0.7739 1.1981 -1.9549
H -2.2825 2.8960 -1.6678
O 1.5888 -2.7130 -0.7917
H -2.1659 0.4766 2.0311
C 2.2850 -2.2678 0.0869
N 1.9543 -1.1744 0.8572
H 3.6129 0.3319 1.4149
H -0.0714 -0.7685 2.5244
C -1.3992 0.3592 1.2794
C 0.7398 -0.4727 0.5622

Harmonic vibrations (cm^-1): 32, 56, 77, 101, 110, 190, 213, 252, 259, 271, 338, 394, 410, 427, 487, 496, 544, 555, 584, 647, 682, 733, 782, 814, 815, 844, 943, 952, 971, 999, 1032, 1083, 1099, 1128, 1183, 1187, 1200, 1214, 1283, 1296, 1332, 1339, 1436, 1455, 1480, 1507, 1518, 1554, 1636, 1663, 1791, 2636, 3022, 3090, 3159, 3194, 3203, 3212, 3226, 3805
Zero-point energy: 4.460 eV
Entropy at 298.15 K (vibrations below 60 cm^-1 counted as 60): 469.2 J/(mol K)
Rotational constants (GHz): 1.676, 0.359, 0.321

C=C[C@@H](CC#N)C[C@@H](C=C)CC(C)=O, C12H17NO

31
C=C[C@@H](CC#N)C[C@@H](C=C)CC(C)=O
O -1.6524 2.4575 -1.7040
H 1.0512 2.0848 -0.4867
C -1.9540 -0.1924 1.7274
H -2.9585 -0.2318 2.1230
H 1.5680 -2.0459 -1.6712
C -0.3672 0.4873 -0.1303
H 1.6931 -0.0758 0.0367
H 0.8256 -0.1527 1.5528
H -0.4296 -2.1679 0.6593
C -0.8521 2.8814 -0.8995
C 2.9635 -2.3367 0.6906
C -0.6713 4.3571 -0.6567
H -2.5499 0.6984 -0.0604
H -0.2859 -3.0305 -2.9032
C 1.5928 -2.6585 1.0939
C 0.6232 -2.2443 -1.1727
H 1.4898 -2.4269 2.1546
H -0.4765 0.2139 -1.1827
N 4.0318 -2.0560 0.3490
H 1.4425 -3.7301 0.9682
H -1.3385 -2.9803 -1.3845
C -1.7167 0.3201 0.5195
C -0.3850 -2.7817 -1.8568
H -1.0302 4.5994 0.3445
C 0.0378 1.9619 -0.0890
H 0.0732 2.3219 0.9431
H 0.3847 4.6247 -0.6934
C 0.7380 -0.3669 0.4831
H -1.2303 4.9271 -1.3917
H -1.1666 -0.5836 2.3583
C 0.5494 -1.8736 0.2787

Harmonic vibrations (cm^-1): 25, 43, 50, 62, 74, 102, 108, 117, 131, 139, 194, 241, 290, 312, 334, 345, 350, 375, 431, 469, 478, 549, 602, 642, 690, 727, 794, 818, 840, 863, 909, 925, 935, 948, 958, 982, 1022, 1027, 1042, 1044, 1055, 1093, 1120, 1133, 1166, 1200, 1222, 1246, 1253, 1276, 1304, 1323, 1325, 1348, 1365, 1382, 1397, 1402, 1408, 1452, 1455, 1469, 1474, 1477, 1486, 1501, 1686, 1694, 1774, 2295, 3015, 3018, 3043, 3048, 3057, 3059, 3068, 3078, 3110, 3113, 3136, 3145, 3145, 3164, 3170, 3233, 3238
Zero-point energy: 7.167 eV
Entropy at 298.15 K (vibrations below 60 cm^-1 counted as 60): 542.9 J/(mol K)
Rotational constants (GHz): 1.006, 0.345, 0.321

C=C[C@H](CC#N)C[C@@H](C=C)CC(C)=O, C12H17NO

31
C=C[C@H](CC#N)C[C@@H](C=C)CC(C)=O
H -3.4680 -3.6552 1.2076
C -1.2361 0.8561 0.9496
H -0.2214 0.7188 -1.6317
C -1.9764 -2.1700 0.8307
H 1.7436 0.8093 1.6310
C -0.4274 -0.2242 0.2919
N 3.6579 -1.1194 0.0566
C 2.3121 1.0250 0.7270
H -4.0388 -2.2227 0.3238
H 3.0114 1.8268 0.9637
C -1.3473 -1.3143 -0.2522
C -1.3094 1.0561 2.2644
C 3.0795 -0.1673 0.3663
H -1.8044 1.4975 0.2794
O -1.4988 -2.2476 1.9402
C 2.2059 1.6081 -2.7956
H 1.6185 0.7644 -3.1279
H 2.8326 2.0912 -3.5306
H 0.7664 2.2725 0.0154
H 2.7994 2.8917 -1.2678
H -3.0776 -3.4249 -0.5208
C -3.2161 -2.9301 0.4405
H -0.7817 -1.9978 -0.8953
H 0.2075 -0.6927 1.0461
H 1.0200 -0.4727 -1.2761
C 2.1765 2.0443 -1.5379
H -0.7750 0.4161 2.9541
H -1.9210 1.8436 2.6809
C 0.4333 0.3407 -0.8411
C 1.3689 1.4644 -0.4109
H -2.1338 -0.8878 -0.8813

Harmonic vibrations (cm^-1): 34, 38, 48, 67, 81, 85, 97, 132, 143, 166, 192, 230, 286, 309, 324, 343, 376, 387, 452, 482, 493, 558, 566, 599, 707, 722, 788, 815, 844, 877, 902, 936, 944, 948, 971, 994, 1010, 1020, 1023, 1030, 1058, 1096, 1123, 1132, 1178, 1182, 1215, 1243, 1253, 1291, 1306, 1319, 1332, 1342, 1363, 1372, 1386, 1404, 1417, 1455, 1459, 1466, 1473, 1484, 1486, 1498, 1692, 1694, 1777, 2295, 3015, 3021, 3028, 3040, 3056, 3064, 3067, 3077, 3111, 3113, 3118, 3135, 3145, 3160, 3163, 3237, 3246
Zero-point energy: 7.167 eV
Entropy at 298.15 K (vibrations below 60 cm^-1 counted as 60): 540.0 J/(mol K)
Rotational constants (GHz): 1.030, 0.361, 0.352

O=[N+]([O-])N1CC[C@@H](c2ccccc2)C1, C10H12N2O2

26
O=[N+]([O-])N1CC[C@@H](c2ccccc2)C1
H 0.8653 1.9084 2.5839
C -0.3993 -2.3576 0.0851
C -1.7881 -2.9188 -1.8009
H 1.0162 1.0251 -1.2302
C -1.1424 -0.6309 -1.4044
C -0.6169 1.0590 1.2267
H -1.0466 -4.3483 -0.3828
H 2.3152 0.4398 -0.1933
H -1.1811 0.6547 2.0637
C -0.4234 -1.0106 -0.2689
C -1.0768 -3.3077 -0.6733
H -1.1786 0.4107 -1.6985
C 1.3138 0.8636 -0.1953
C 0.2933 0.0097 0.5720
H -0.0990 3.1324 1.7504
O 2.5142 3.6346 1.5895
H -2.3709 -1.2647 -3.0405
H 0.1550 -2.6655 0.9624
C 0.3536 2.1508 1.6496
N 1.2985 2.1346 0.5348
H -1.3234 1.4470 0.4922
C -1.8186 -1.5759 -2.1651
H 0.8254 -0.5141 1.3693
O 3.3603 2.5668 -0.1170
H -2.3133 -3.6541 -2.3934
N 2.4676 2.8110 0.6841

Harmonic vibrations (cm^-1): 34, 52, 81, 129, 146, 216, 223, 263, 292, 328, 412, 460, 518, 529, 607, 628, 646, 712, 735, 772, 789, 820, 859, 865, 890, 929, 943, 966, 990, 1002, 1008, 1019, 1051, 1085, 1095, 1117, 1158, 1174, 1201, 1202, 1213, 1232, 1258, 1274, 1303, 1315, 1337, 1346, 1354, 1364, 1391, 1413, 1490, 1498, 1524, 1532, 1538, 1588, 1634, 1655, 3043, 3044, 3066, 3073, 3127, 3128, 3136, 3169, 3172, 3188, 3198, 3210
Zero-point energy: 5.812 eV
Entropy at 298.15 K (vibrations below 60 cm^-1 counted as 60): 449.9 J/(mol K)
Rotational constants (GHz): 2.069, 0.318, 0.308

Cc1ccnc(C(F)(F)F)c1, C7H6F3N

17
Cc1ccnc(C(F)(F)F)c1
H -2.2264 0.6039 -1.5287
C 1.1799 -0.3807 -0.2406
H -3.1139 0.5271 0.8082
N 0.9868 -0.3787 -1.5585
C -0.2262 -0.0254 -1.9780
C 2.5719 -0.7864 0.1825
C -1.0511 0.3242 0.2519
H -2.0589 1.7868 1.4407
C 0.2172 -0.0471 0.6975
F 2.8711 -2.0168 -0.2330
H -2.0250 0.1801 2.1569
H 0.4471 -0.0780 1.7520
F 2.7014 -0.7726 1.5154
C -2.1256 0.7214 1.2186
F 3.4919 0.0407 -0.3143
H -0.3773 -0.0287 -3.0491
C -1.2629 0.3300 -1.1215

Harmonic vibrations (cm^-1): 19, 28, 124, 173, 208, 302, 318, 358, 424, 448, 519, 526, 588, 632, 698, 770, 776, 852, 894, 919, 996, 1012, 1019, 1066, 1109, 1136, 1207, 1212, 1238, 1278, 1325, 1362, 1419, 1460, 1498, 1499, 1519, 1619, 1659, 3047, 3117, 3139, 3180, 3198, 3214
Zero-point energy: 3.292 eV
Entropy at 298.15 K (vibrations below 60 cm^-1 counted as 60): 406.9 J/(mol K)
Rotational constants (GHz): 2.163, 0.756, 0.623